Computed conformers (gas phase, atoms numbered as in the SMILES, hydrogens last, ±0.1 kcal/mol):

CC(=O)[C@H]1C[C@H](C(F)F)C[C@@H]1OCC(N)=O:

| conformer | shape | ΔE (kcal/mol) |
| --- | --- | --- |
| 1 | C1-C2-C4-C5 67°; C5-C6-C7-F8 -57°; C10-C11-O12-C13 71°; C11-O12-C13-C14 80°; O12-C13-C14-N15 9°; hydrogen bond N15-H···O3 2.03 Å | 0.00 |
| 2 | C1-C2-C4-C5 66°; C5-C6-C7-F8 -180°; C10-C11-O12-C13 72°; C11-O12-C13-C14 79°; O12-C13-C14-N15 9°; hydrogen bond N15-H···O3 2.04 Å | 0.22 |
| 3 | C1-C2-C4-C5 170°; C5-C6-C7-F8 -61°; C10-C11-O12-C13 70°; C11-O12-C13-C14 178°; O12-C13-C14-N15 4° | 1.93 |
| 4 | C1-C2-C4-C5 80°; C5-C6-C7-F8 179°; C10-C11-O12-C13 164°; C11-O12-C13-C14 -83°; O12-C13-C14-N15 -14° | 2.06 |

CC(=O)[C@H]1C[C@@H](C(F)F)C[C@H]1OCC(N)=O:

| conformer | shape | ΔE (kcal/mol) |
| --- | --- | --- |
| 1 | C1-C2-C4-C5 42°; C5-C6-C7-F8 -62°; C10-C11-O12-C13 -79°; C11-O12-C13-C14 -81°; O12-C13-C14-N15 -8°; hydrogen bond N15-H···O3 1.95 Å | 0.00 |
| 2 | C1-C2-C4-C5 171°; C5-C6-C7-F8 178°; C10-C11-O12-C13 -77°; C11-O12-C13-C14 -167°; O12-C13-C14-N15 6° | 1.39 |
| 3 | C1-C2-C4-C5 157°; C5-C6-C7-F8 -64°; C10-C11-O12-C13 -163°; C11-O12-C13-C14 -178°; O12-C13-C14-N15 1° | 1.92 |

CC(=O)[C@H]1C[C@@H](C(F)F)C[C@@H]1OCC(N)=O:

| conformer | shape | ΔE (kcal/mol) |
| --- | --- | --- |
| 1 | C1-C2-C4-C5 44°; C5-C6-C7-F8 57°; C10-C11-O12-C13 73°; C11-O12-C13-C14 80°; O12-C13-C14-N15 8°; hydrogen bond N15-H···O3 2.05 Å | 0.00 |
| 2 | C1-C2-C4-C5 49°; C5-C6-C7-F8 61°; C10-C11-O12-C13 71°; C11-O12-C13-C14 81°; O12-C13-C14-N15 8°; hydrogen bond N15-H···O3 2.04 Å | 0.34 |
| 3 | C1-C2-C4-C5 157°; C5-C6-C7-F8 -65°; C10-C11-O12-C13 167°; C11-O12-C13-C14 177°; O12-C13-C14-N15 -3° | 0.41 |
| 4 | C1-C2-C4-C5 157°; C5-C6-C7-F8 -65°; C10-C11-O12-C13 76°; C11-O12-C13-C14 174°; O12-C13-C14-N15 -1° | 0.69 |
| 5 | C1-C2-C4-C5 73°; C5-C6-C7-F8 58°; C10-C11-O12-C13 166°; C11-O12-C13-C14 -177°; O12-C13-C14-N15 4° | 1.84 |